Computed geometry (isolated molecules, Å, at the energy minimum)

45
C14H26N4S
C 0.4627 2.0415 0.3104
H -1.9848 -0.7862 2.9950
H 0.9019 3.4008 -1.3078
C -0.8361 0.6432 1.8999
H -2.4752 -2.6749 0.8428
H 0.1020 2.8324 0.9622
H 0.9597 1.4225 2.8581
H 1.7295 -0.9698 -2.7898
C 0.8254 1.3823 -2.0764
C 1.5242 -0.9027 0.2234
C 0.1394 0.0422 -1.7323
H -3.9017 -2.2315 1.4967
H 0.8036 -0.3357 2.9841
H 4.5610 1.3200 -2.0428
C 3.4991 1.3244 -2.0499
H 0.5407 1.6356 -3.1017
C -1.6142 -0.6710 1.9732
H -0.2077 0.7114 3.9666
H 2.3700 -0.5548 -0.3668
C -1.7974 1.7907 2.2356
H -2.4613 -0.2774 0.1776
H 1.7310 -0.6523 1.2626
C 0.3660 -2.5228 -2.2641
C 0.6481 -1.0682 -2.6600
N -3.2314 -1.9954 0.7775
H 1.5244 1.8828 0.5533
H -0.7188 2.6866 -1.3430
H 0.3126 -3.1249 -3.1727
C 0.1747 -0.3009 -0.2316
N -2.7437 -0.6859 1.0582
H 2.3047 -3.0531 -1.8574
S 1.4716 -2.7155 0.2058
N -0.3398 0.8448 0.5174
H -2.5127 1.9420 1.4314
H -0.5924 -2.6288 -1.7539
C 2.2923 1.3232 -2.0559
H -0.9322 -1.5153 1.7908
H -1.2654 2.7230 2.4205
C 0.2523 0.6031 2.9839
H -2.3478 1.5459 3.1437
N 1.3941 -3.1355 -1.4241
C 0.3334 2.4865 -1.1351
H -0.5534 -1.1009 -0.1104
H -0.9209 0.2048 -1.9491
H 0.2129 -0.8863 -3.6460
SMILES: C#C[C@@H]1CCN(C(C)(C)CNN)[C@@H]2CSNCC[C@H]12

45
C14H26N4S
N -0.4099 -0.7070 0.5613
C 3.3758 -1.8385 -0.8001
H -1.7291 -1.0537 3.0534
C 0.4912 1.5575 -0.2018
C 0.9532 0.9893 -3.2751
H 0.8162 -1.5918 -1.5843
H -1.7244 1.0348 3.1246
H -0.7143 0.1716 -1.2728
H -2.5534 -0.4718 -1.1567
H -3.2601 -1.4042 2.2617
C 1.7542 -1.6582 1.0467
H 0.1769 -1.3853 2.4504
C -1.8328 -0.5388 0.9132
H 2.5392 -1.7689 1.7964
H 1.7645 2.7888 -2.7259
C 1.2427 -0.6495 -1.2297
H 1.5684 1.6869 -0.0860
H 4.9519 -3.1932 -1.7078
H 2.3242 -0.6529 -3.0690
H -2.3959 -2.0942 -0.4702
N -2.0343 2.8785 2.5287
H -3.7367 -1.0390 0.0085
H 1.3937 -2.6542 0.7855
C 4.2111 -2.5616 -1.2848
C 0.0920 0.1021 -0.5456
N -1.5758 1.5513 2.2697
C -2.1791 -1.4031 2.1260
H -3.0220 2.9596 2.2974
S -0.0941 2.7169 -1.4617
H 0.0302 1.8695 0.7367
H 1.3592 1.0301 -4.2873
H 0.9467 0.1214 1.9838
H -3.3692 0.9116 1.3329
H -1.5365 3.4986 1.9023
C 2.3380 -0.9959 -0.2038
C -2.6788 -1.0655 -0.2527
N 0.8451 2.3769 -2.8223
C 1.8647 0.0957 -2.4224
C 0.5936 -0.8483 1.6048
H -0.0563 0.5841 -3.3529
H -2.1032 1.5059 0.2679
H 2.8133 -0.0573 0.1031
C -2.2798 0.9117 1.1685
H 2.6927 0.7199 -2.0694
H -1.8532 -2.4297 1.9591
SMILES: C#C[C@@H]1CCN(C(C)(C)CNN)[C@H]2CSNCC[C@@H]12

21
C9H11N
C 0.7706 1.2428 -0.6015
H -4.5553 -1.0363 0.8364
C -0.0759 -0.7602 1.3308
C 1.3809 -0.4567 1.0258
H -0.1909 -1.8032 1.6250
H -1.2837 1.1792 -1.2643
N 1.5129 0.9414 0.6222
C -3.5276 -0.8777 0.6249
C -0.9447 -0.4655 0.1027
C -2.3600 -0.7043 0.3779
H 2.0405 -0.6908 -3.5468
H -0.4118 -0.1358 2.1604
H 1.9903 -0.6079 1.9155
C 1.2563 0.4919 -1.7770
H 2.4891 1.1649 0.4810
H -1.0569 1.6584 0.4233
C 1.6755 -0.1421 -2.7142
C -0.7157 0.9777 -0.3572
H -0.6360 -1.1347 -0.7064
H 0.9011 2.3056 -0.8084
H 1.7412 -1.1466 0.2501
SMILES: C#C[C@@H]1CCN[C@@H](C#C)C1

21
C9H11N
H -0.8212 0.2921 4.7151
C -1.9698 -1.8530 -2.7255
C -0.0551 0.0861 2.5913
H -0.0259 2.0118 0.6968
H -0.8832 -1.6775 0.6771
N 0.1660 0.6084 -1.5794
C -0.6476 -0.6760 0.3193
H 1.6345 1.7556 1.2398
C 0.8262 1.3330 0.6432
H 2.1669 0.5601 -0.8459
H 0.4004 0.5844 -2.5627
C -0.4649 0.1979 3.7198
H 1.5052 2.1558 -1.2272
H 0.7472 -1.3875 -1.1391
C 1.2591 1.1828 -0.8049
C 0.4161 -0.0291 1.2127
H -2.6973 -2.2943 -3.3600
C -1.1474 -1.3494 -2.0031
H -1.5606 -0.0805 0.3443
H 1.2996 -0.6766 1.2116
C -0.1481 -0.7440 -1.1232
SMILES: C#C[C@@H]1CCN[C@H](C#C)C1

40
C16H18N2O4
H -2.3718 0.6192 1.3099
C 2.2226 2.5843 -0.0869
H -2.2755 -3.6632 0.5992
C 1.6143 0.9476 1.7793
C -0.2361 -2.3750 -1.7841
N -2.2690 2.3282 -1.7322
C 2.1782 2.3329 1.4216
H 1.5631 3.0839 1.9218
H 3.1820 2.4387 1.8304
C -0.6987 1.0604 0.5071
O -1.9784 -1.2595 1.1997
C 2.0968 0.5392 3.1011
H -2.7807 2.2808 -2.5948
C -0.9346 2.1525 -1.8138
H 0.5626 -3.4649 -3.4459
H 2.1374 3.6638 -0.2731
C -1.2668 -1.2555 0.2142
H -1.9490 -5.7011 -0.7920
C -1.0397 -2.4420 -0.6456
C -0.0566 -3.5119 -2.5617
O -0.6052 -0.1826 -0.2293
C -0.1543 2.1068 -0.4796
C 0.0777 0.9572 1.8203
C -1.4725 -4.7712 -1.0672
C -1.6583 -3.6389 -0.2871
H -2.7309 2.1391 -0.8592
H -0.2381 1.8074 2.4275
N 1.2201 1.8103 -0.7918
H -0.5295 -5.5890 -2.8128
C 2.4755 0.2255 4.2023
O -0.3378 2.1039 -2.8752
H -0.2858 3.0880 -0.0015
C -0.6723 -4.7071 -2.2045
H -0.2782 0.0608 2.3270
H 2.8156 -0.0612 5.1659
O -2.0329 1.3663 0.7942
H 1.9552 0.2181 1.0424
H 0.2368 -1.4418 -2.0521
H 1.3263 1.8857 -1.7961
H 3.1885 2.2644 -0.4773
SMILES: C#C[C@@H]1CCN[C@@H](C(N)=O)[C@@](O)(OC(=O)c2ccccc2)C1

40
C16H18N2O4
C 0.3050 4.9280 1.7468
H -1.2069 -3.2334 -0.2596
O -1.3456 -2.0303 2.2692
O 0.8975 -1.9343 0.7898
H 2.0512 3.2719 4.1357
H -0.1556 -3.8069 -2.8770
H -3.1791 -0.3867 2.6534
C 0.9174 -0.8884 -1.3128
C 0.0038 1.4526 0.3648
H -0.6039 3.9947 0.0283
N -2.7828 -0.3778 1.7309
C -1.2711 -1.2100 0.0147
C -1.8007 -1.2495 1.4407
H 1.3081 5.5528 3.5379
C 1.4705 3.4340 3.2392
H 0.3319 -2.1458 1.5545
O 0.4943 0.2817 0.7876
C 0.2498 -0.9685 0.0542
H 0.3989 -0.1678 -1.9427
H 1.2517 -2.9813 -1.2097
H 1.9229 -0.5097 -1.1297
H -0.2209 -2.3004 -3.7570
H -0.0171 5.9257 1.4848
C 1.0523 4.7172 2.9020
C -1.5760 -2.3704 -2.1094
C 0.3925 2.5694 1.2684
C -0.2308 -2.7256 -2.7515
H -1.7203 -0.3774 -0.5202
H -2.3346 -3.0315 -2.5312
H 1.4641 1.3577 2.6758
C 1.0293 -2.2611 -1.9973
C 3.0869 -2.2650 -3.6995
H -1.8600 -1.3572 -2.3969
O -0.6834 1.6021 -0.6216
H 3.9045 -2.2673 -4.3762
H -3.1511 0.2435 1.0368
C 1.1436 2.3572 2.4241
C 2.1648 -2.2694 -2.9223
C -0.0257 3.8558 0.9301
N -1.6750 -2.4283 -0.6550
SMILES: C#C[C@@H]1CCN[C@@H](C(N)=O)[C@](O)(OC(=O)c2ccccc2)C1